## Conformers of CCC(=O)O/N=C\C#N, computed (isolated molecules, atoms numbered as in the SMILES, hydrogens last, ±0.1 kcal/mol)

| conformer | shape | energy above the lowest (kcal/mol) |
| --- | --- | --- |
| 1 | C1-C2-C3-O4 1°; C2-C3-O5-N6 180°; C3-O5-N6-C7 179° | 0.00 |
| 2 | C1-C2-C3-O4 -102°; C2-C3-O5-N6 -177°; C3-O5-N6-C7 179° | 0.83 |
| 3 | C1-C2-C3-O4 0°; C2-C3-O5-N6 1°; C3-O5-N6-C7 -180° | 1.22 |